Calculated forces (±9 meV/Å), one bond to hydrogen stretched or pressed. Atoms in the order of the SMILES, hydrogens last

molecule,bond,relaxed length (Å),length (Å),"force on H, away from its neighbour (meV/Å)",energy above the relaxed shape (meV)
O=C(O)/C=C\[C@H]1C[C@H]1[C@H]1CO1,C10–H20,1.082,0.997,3791,149
CN(C)C[C@H](Cc1ccccc1)C(=O)O,C5–H24,1.095,1.005,3682,150